Tautomers, calculated (isolated molecules, 298.15 K, ±1 kcal/mol):

tautomer A	tautomer B	ΔH (A to B) (kcal/mol)	ΔG (A to B) (kcal/mol)
CC(C)(C)NS(=O)(=O)c1ncccc1NC(=O)C12CCC1NCO2	CC(C)(C)NS(=O)(=O)c1ncccc1N=C(O)C12CCC1NCO2	13.2	13.4